Calculated geometry and vibrations of CS(=O)(=O)/C=C/C=N\C=O, C5H7NO3S (gas phase, Å, at the energy minimum)

17
CS(=O)(=O)/C=C/C=N\C=O C5H7NO3S
N 0.3798 -0.7877 -3.0462
H 1.6524 0.4849 -2.1312
O -1.7520 0.4079 1.4900
H -0.9665 -0.4425 -0.6733
H 1.4277 0.5672 2.9508
H 0.4325 -0.8937 2.6166
O -0.4139 2.4479 1.9902
H -1.5210 -1.2877 -3.7406
C 0.4232 0.1588 2.8837
S -0.4880 1.0550 1.6684
C 0.4576 0.8185 0.2012
C -0.7608 -1.5985 -3.0113
H -0.1075 0.3119 3.8212
H 1.3950 1.3585 0.1532
C 0.7259 -0.0775 -2.0466
C -0.0176 0.0652 -0.7931
O -0.8670 -2.5881 -2.3332

Frequencies (harmonic, cm-1): 30, 67, 96, 106, 162, 203, 227, 279, 304, 323, 356, 414, 508, 533, 584, 718, 764, 802, 848, 962, 976, 983, 998, 1027, 1058, 1133, 1177, 1233, 1311, 1355, 1387, 1394, 1418, 1460, 1462, 1652, 1697, 1756, 3013, 3060, 3124, 3165, 3178, 3185, 3192
Zero-point energy: 321.1 kJ/mol
Entropy at 298.15 K (vibrations below 60 cm^-1 counted as 60): 433.2 J/(mol K)
Rotational constants (GHz): 2.695, 0.518, 0.486